Enthalpies of isomers of C7H8S (computed, isolated molecules, 298.15 K, machine-learned potential, ±1.5 kJ/mol):

isomer: relative enthalpy (kJ/mol)
- C=C(C)c1cccs1: 0
- C=C(C#CC)/C=C/S: 186
- CC#C[C@H]1[C@@H]2[C@H](S)[C@H]12: 314